Geometry and vibrations, calculated (gas phase, Å, at the energy minimum)

C=CO[C@H](/C=C/Cl)c1ccc(F)cc1, C11H10ClFO:

24
C=CO[C@H](/C=C/Cl)c1ccc(F)cc1
C -2.563 1.133 1.033
C -2.690 0.777 -0.245
O -1.716 0.643 -1.183
C -0.389 0.986 -0.787
C 0.362 1.201 -2.070
C 1.504 0.593 -2.368
Cl 2.345 0.895 -3.843
C 0.227 -0.055 0.114
C 1.131 0.327 1.101
C 1.748 -0.621 1.909
C 1.435 -1.953 1.712
F 2.019 -2.877 2.490
C 0.536 -2.367 0.745
C -0.065 -1.405 -0.058
H -3.458 1.202 1.630
H -1.617 1.335 1.508
H -3.651 0.549 -0.682
H -0.430 1.941 -0.249
H -0.080 1.903 -2.765
H 1.995 -0.120 -1.725
H 1.359 1.376 1.242
H 2.451 -0.343 2.680
H 0.319 -3.418 0.631
H -0.773 -1.702 -0.819

Vibrational wavenumbers, cm⁻¹: 38, 47, 67, 81, 138, 148, 166, 228, 242, 258, 317, 349, 410, 421, 444, 494, 544, 603, 644, 656, 708, 741, 761, 818, 834, 840, 848, 852, 907, 958, 962, 973, 982, 990, 1024, 1035, 1076, 1113, 1175, 1220, 1236, 1248, 1267, 1312, 1319, 1321, 1340, 1364, 1381, 1446, 1450, 1553, 1646, 1660, 1677, 1683, 3003, 3175, 3180, 3186, 3200, 3209, 3217, 3219, 3222, 3274
Zero-point energy: 114.2 kcal/mol
Entropy at 298.15 K (vibrations below 60 cm^-1 counted as 60): 483.9 J/(mol K)
Rotational constants (GHz): 0.656, 0.415, 0.285

NC[C@H]1CC[C@H](C2CCC2)C1, C10H19N:

30
NC[C@H]1CC[C@H](C2CCC2)C1
N -2.969 -2.436 -1.507
C -1.786 -1.704 -1.957
C -1.078 -1.053 -0.787
C -0.475 -2.036 0.216
C 0.483 -1.174 1.047
C 0.928 -0.013 0.119
C 0.636 1.336 0.741
C 1.164 2.617 0.054
C 1.444 3.198 1.458
C 1.418 1.755 2.008
C 0.141 -0.225 -1.189
H -2.693 -3.220 -0.930
H -3.468 -2.822 -2.296
H -1.061 -2.333 -2.493
H -2.119 -0.933 -2.654
H -1.798 -0.416 -0.264
H -1.220 -2.542 0.830
H 0.082 -2.800 -0.335
H 1.327 -1.746 1.431
H -0.043 -0.764 1.912
H 2.003 -0.063 -0.072
H -0.439 1.434 0.924
H 2.093 2.409 -0.479
H 0.492 3.166 -0.603
H 0.594 3.773 1.823
H 2.352 3.780 1.597
H 2.415 1.312 1.999
H 0.961 1.583 2.980
H 0.738 -0.803 -1.900
H -0.121 0.718 -1.671

Vibrational wavenumbers, cm⁻¹: 20, 70, 110, 124, 137, 167, 216, 262, 296, 343, 393, 417, 476, 562, 624, 671, 758, 788, 820, 846, 873, 896, 912, 919, 938, 950, 962, 973, 1000, 1017, 1043, 1056, 1069, 1090, 1123, 1134, 1142, 1191, 1201, 1221, 1229, 1246, 1256, 1260, 1262, 1268, 1282, 1292, 1307, 1314, 1318, 1340, 1342, 1358, 1390, 1409, 1437, 1481, 1489, 1490, 1496, 1510, 1516, 1517, 1660, 2959, 3014, 3016, 3024, 3032, 3039, 3040, 3048, 3052, 3064, 3066, 3081, 3089, 3101, 3110, 3113, 3129, 3505, 3590
Zero-point energy: 174.9 kcal/mol
Entropy at 298.15 K (vibrations below 60 cm^-1 counted as 60): 439.9 J/(mol K)
Rotational constants (GHz): 2.660, 0.514, 0.473

NC[C@H]1CC[C@@H](C2CCC2)C1, C10H19N:

30
NC[C@H]1CC[C@@H](C2CCC2)C1
N 0.308 3.950 -0.053
C 0.420 3.082 1.118
C 0.855 1.688 0.714
C 1.070 0.750 1.911
C 0.794 -0.678 1.389
C 0.342 -0.517 -0.076
C -0.670 -1.543 -0.520
C -1.094 -1.595 -2.006
C -1.171 -3.132 -1.880
C -0.247 -3.025 -0.647
C -0.154 0.927 -0.143
H -0.437 3.623 -0.654
H 0.060 4.890 0.225
H 1.169 3.515 1.784
H -0.513 3.000 1.693
H 1.785 1.777 0.145
H 0.358 1.006 2.699
H 2.067 0.858 2.336
H 1.667 -1.325 1.468
H -0.003 -1.150 1.967
H 1.219 -0.598 -0.727
H -1.561 -1.472 0.112
H -1.989 -1.055 -2.307
H -0.263 -1.297 -2.647
H -2.172 -3.452 -1.593
H -0.834 -3.733 -2.722
H 0.802 -3.097 -0.937
H -0.430 -3.689 0.196
H -0.229 1.299 -1.165
H -1.148 0.994 0.318

Vibrational wavenumbers, cm⁻¹: 8, 63, 75, 115, 146, 160, 201, 263, 316, 343, 383, 426, 441, 549, 602, 668, 778, 789, 804, 845, 868, 898, 913, 924, 936, 956, 969, 981, 996, 1021, 1037, 1054, 1072, 1107, 1115, 1152, 1168, 1196, 1204, 1215, 1225, 1249, 1255, 1261, 1266, 1275, 1284, 1290, 1293, 1304, 1331, 1342, 1348, 1357, 1389, 1417, 1436, 1482, 1490, 1491, 1492, 1512, 1517, 1519, 1660, 2958, 2992, 3001, 3023, 3030, 3036, 3047, 3048, 3051, 3062, 3065, 3084, 3085, 3105, 3109, 3112, 3129, 3504, 3589
Zero-point energy: 174.8 kcal/mol
Entropy at 298.15 K (vibrations below 60 cm^-1 counted as 60): 445.5 J/(mol K)
Rotational constants (GHz): 2.388, 0.531, 0.452

N#Cc1ccc([C@H](O)C(=O)CCC(=O)O)cc1, C12H11NO4:

28
N#Cc1ccc([C@H](O)C(=O)CCC(=O)O)cc1
N -3.895 1.877 4.355
C -3.294 1.320 3.537
C -2.546 0.633 2.523
C -2.683 1.007 1.186
C -1.956 0.336 0.212
C -1.092 -0.699 0.559
C -0.258 -1.395 -0.492
O -0.202 -2.773 -0.266
C 1.158 -0.822 -0.508
O 2.100 -1.574 -0.386
C 1.337 0.668 -0.664
C 2.572 0.988 -1.485
C 2.411 0.477 -2.889
O 1.451 -0.128 -3.294
O 3.470 0.771 -3.661
C -0.969 -1.074 1.896
C -1.691 -0.414 2.878
H -3.359 1.805 0.920
H -2.073 0.612 -0.828
H -0.678 -1.177 -1.482
H 0.737 -3.005 -0.295
H 1.429 1.088 0.340
H 0.446 1.102 -1.114
H 2.761 2.060 -1.525
H 3.458 0.520 -1.057
H 3.290 0.397 -4.533
H -0.319 -1.897 2.157
H -1.603 -0.702 3.915

Vibrational wavenumbers, cm⁻¹: 23, 29, 45, 51, 60, 93, 118, 134, 203, 220, 254, 281, 318, 326, 400, 408, 437, 480, 491, 511, 534, 545, 552, 585, 623, 650, 652, 713, 738, 766, 796, 838, 857, 865, 883, 955, 979, 995, 1006, 1036, 1040, 1110, 1129, 1157, 1177, 1195, 1212, 1220, 1232, 1234, 1267, 1311, 1325, 1331, 1372, 1400, 1427, 1433, 1443, 1459, 1466, 1545, 1615, 1659, 1769, 1808, 2281, 3006, 3058, 3078, 3116, 3128, 3180, 3200, 3210, 3213, 3695, 3770
Zero-point energy: 134.0 kcal/mol
Entropy at 298.15 K (vibrations below 60 cm^-1 counted as 60): 536.7 J/(mol K)
Rotational constants (GHz): 1.054, 0.211, 0.194